# Vibrations (calculated, gas phase, harmonic)

## C#Cc1cncnc1N(C)C[C@H](O)[C@H]1CCCC[C@H]1NN, C15H23N5O

Vibrational wavenumbers, cm⁻¹: 9, 31, 40, 72, 79, 102, 117, 121, 140, 165, 181, 186, 195, 216, 262, 268, 293, 306, 323, 344, 359, 366, 382, 416, 437, 449, 492, 503, 510, 536, 566, 589, 595, 600, 605, 638, 663, 669, 727, 782, 796, 814, 845, 863, 871, 886, 902, 921, 960, 969, 987, 999, 1013, 1029, 1058, 1073, 1078, 1104, 1124, 1129, 1138, 1141, 1148, 1152, 1169, 1185, 1196, 1232, 1252, 1258, 1259, 1282, 1299, 1303, 1313, 1334, 1343, 1348, 1354, 1359, 1370, 1381, 1386, 1397, 1400, 1415, 1426, 1432, 1464, 1466, 1488, 1490, 1492, 1495, 1501, 1508, 1514, 1518, 1558, 1596, 1623, 1673, 2158, 2998, 3002, 3008, 3023, 3027, 3030, 3043, 3058, 3070, 3074, 3076, 3080, 3103, 3116, 3126, 3154, 3180, 3184, 3454, 3460, 3476, 3578, 3643
Zero-point energy: 996 kJ/mol
Entropy at 298.15 K (vibrations below 60 cm^-1 counted as 60): 613.2 J/(mol K)
Rotational constants (GHz): 0.647, 0.154, 0.132

## C#Cc1cncnc1N(C)C[C@H](O)[C@H]1CCCC[C@@H]1NN, C15H23N5O

Vibrational wavenumbers, cm⁻¹: 23, 26, 56, 60, 90, 102, 116, 131, 144, 174, 183, 200, 210, 223, 228, 259, 286, 324, 332, 342, 363, 372, 392, 420, 455, 490, 499, 514, 527, 538, 541, 584, 596, 599, 610, 652, 676, 680, 736, 780, 795, 814, 837, 864, 866, 889, 922, 953, 957, 961, 987, 992, 1011, 1035, 1043, 1073, 1090, 1104, 1122, 1130, 1137, 1149, 1156, 1166, 1176, 1189, 1206, 1220, 1238, 1268, 1270, 1278, 1292, 1300, 1309, 1319, 1336, 1350, 1358, 1366, 1373, 1375, 1392, 1397, 1408, 1420, 1426, 1432, 1449, 1485, 1487, 1492, 1494, 1499, 1502, 1506, 1510, 1518, 1546, 1581, 1618, 1688, 2145, 2991, 3016, 3027, 3031, 3032, 3038, 3045, 3057, 3060, 3070, 3072, 3085, 3098, 3113, 3158, 3175, 3180, 3186, 3439, 3455, 3500, 3543, 3551
Zero-point energy: 997 kJ/mol
Entropy at 298.15 K (vibrations below 60 cm^-1 counted as 60): 608.5 J/(mol K)
Rotational constants (GHz): 0.581, 0.202, 0.170

## C#Cc1cncnc1N(C)C[C@H](O)[C@@H]1CCCC[C@@H]1NN, C15H23N5O

Vibrational wavenumbers, cm⁻¹: 15, 31, 40, 72, 100, 107, 125, 135, 156, 168, 182, 185, 218, 238, 257, 282, 302, 318, 359, 360, 364, 384, 393, 410, 444, 490, 494, 507, 511, 528, 572, 585, 597, 602, 610, 618, 645, 671, 728, 792, 796, 821, 852, 860, 874, 879, 915, 935, 960, 976, 993, 1001, 1013, 1026, 1052, 1072, 1089, 1099, 1107, 1114, 1133, 1148, 1153, 1171, 1174, 1194, 1218, 1240, 1249, 1255, 1263, 1287, 1294, 1303, 1319, 1327, 1328, 1332, 1360, 1365, 1375, 1382, 1386, 1395, 1400, 1418, 1426, 1433, 1463, 1469, 1494, 1495, 1497, 1500, 1506, 1510, 1515, 1525, 1558, 1596, 1622, 1660, 2159, 3006, 3012, 3021, 3024, 3028, 3031, 3040, 3045, 3063, 3072, 3076, 3079, 3089, 3108, 3122, 3161, 3182, 3186, 3458, 3462, 3475, 3571, 3576
Zero-point energy: 998 kJ/mol
Entropy at 298.15 K (vibrations below 60 cm^-1 counted as 60): 603.8 J/(mol K)
Rotational constants (GHz): 0.577, 0.172, 0.143